Computed geometry (gas phase, Å, at the energy minimum)

33
C12H12ClN3O3S2
H -3.148 4.342 -1.905
H 0.385 -0.334 -1.417
C 1.643 -3.377 1.625
H 0.878 -3.837 2.246
H -3.346 2.024 -2.793
C -2.495 2.300 -2.187
O -0.894 -4.441 0.023
H -2.059 -3.214 1.819
S -0.692 -3.030 0.097
C -2.400 3.592 -1.701
H 1.570 3.363 0.587
C 0.641 3.681 0.146
C 0.606 0.564 -0.849
C 1.026 -2.724 0.357
H -1.632 0.327 -2.303
N 2.875 -1.408 1.037
N -1.380 -2.537 1.501
H 2.108 -1.628 3.121
Cl 2.270 1.061 -1.310
C -0.397 1.630 -1.154
O -0.974 5.053 -0.358
C -1.274 3.871 -0.931
H 1.501 -2.950 -0.596
C 2.046 -1.989 2.107
C 1.399 -1.345 0.930
S 0.490 0.149 0.909
C -0.286 2.937 -0.651
H -1.740 -1.594 1.443
C -1.511 1.330 -1.917
N 0.246 4.908 0.322
H 3.181 -0.485 1.336
O -1.096 -2.171 -0.976
H 2.462 -4.067 1.443
SMILES: NS(=O)(=O)[C@@H]1C[C@H]2N[C@@]12S[C@H](Cl)c1cccc2oncc12

22
C6H11NO3S
H 3.541 1.620 -1.427
H -3.237 -0.467 1.371
H -1.437 0.722 2.416
H -0.101 -2.042 0.448
O 2.020 2.282 0.419
C 0.144 -0.836 -1.296
H -0.444 -0.741 2.552
H 2.446 1.602 -2.701
C 0.860 0.064 -0.226
C -0.700 -1.293 -0.087
H -2.480 -1.894 2.105
S 1.437 1.653 -0.724
O 0.400 2.286 -1.476
H 1.678 -0.442 0.282
N 2.654 1.278 -1.768
H -0.415 -0.209 -1.987
H 0.746 -1.571 -1.820
C -1.101 -0.172 1.897
H -1.130 0.739 -0.029
C -2.323 -1.054 1.430
C -0.494 0.050 0.533
O -2.065 -1.574 0.088
SMILES: NS(=O)(=O)[C@@H]1C[C@@H]2OCC[C@H]21

22
C6H11NO3S
O 0.728 1.092 -3.102
H 0.745 0.719 1.553
C 0.144 0.252 0.767
C -0.510 -1.469 2.181
H -1.114 -2.364 2.040
H -2.208 1.455 -1.840
H 2.306 -0.740 -1.231
H -0.419 -1.262 3.245
H 1.100 1.861 -0.501
C 0.777 0.824 -0.536
O -0.816 -0.576 -2.083
C -1.137 -0.247 1.396
O 0.838 -1.731 1.684
H -1.172 2.583 -2.531
N -1.280 1.852 -1.843
C 1.896 -0.271 -0.341
S -0.137 0.683 -2.042
C 0.821 -1.041 0.456
H 0.231 -1.603 -0.274
H -1.845 -0.602 0.650
H 2.689 0.142 0.278
H -1.635 0.443 2.073
SMILES: NS(=O)(=O)[C@@H]1C[C@H]2OCC[C@H]12

33
C11H12F3N3O2S2
H -0.851 -1.757 -0.796
F -3.229 -1.393 0.365
H 1.476 -0.665 -1.629
C -1.187 -0.734 -0.613
C -2.705 -0.770 -0.695
C -0.526 0.185 -1.667
C 1.303 0.121 2.261
C 1.548 0.224 4.494
H 0.758 1.717 0.132
S 3.006 0.999 0.425
N 3.328 1.070 3.131
C 0.703 -0.259 0.944
N 0.786 -0.138 3.444
H 1.125 -1.238 0.676
C -0.802 -0.321 0.822
C 2.563 0.739 2.110
C 1.256 0.757 -0.040
H -1.209 -1.039 1.529
F -3.154 -1.432 -1.771
H 3.398 1.059 5.197
O 0.187 0.393 -4.163
H -2.163 0.678 -4.661
C 2.798 0.799 4.336
H 1.146 0.034 5.478
S -0.724 -0.374 -3.373
H -0.974 1.179 -1.634
N -2.214 0.141 -3.808
H -1.234 0.653 1.061
H 1.397 1.004 -2.187
C 0.999 0.303 -1.457
H -2.905 -0.593 -3.822
F -3.233 0.459 -0.732
O -0.669 -1.801 -3.356
SMILES: NS(=O)(=O)[C@@H]1C[C@@H]2Sc3nccnc3[C@H]2C[C@H]1C(F)(F)F

24
C5H12BNO4S
O -2.220 -1.430 -0.383
C -0.696 0.081 1.084
O 2.324 0.223 -2.938
C -1.002 1.409 0.356
H -0.539 0.231 2.152
H -1.202 2.214 1.059
C 0.666 0.239 -0.939
H 1.519 0.187 -3.453
H -1.042 -2.898 1.488
H 1.019 2.130 0.052
N -1.782 -2.324 1.859
H -0.088 -0.158 -1.626
H -1.719 -2.150 2.850
H 1.425 -0.321 1.002
C 0.545 -0.516 0.389
H -0.003 2.301 -1.376
O 3.187 0.249 -0.770
C 0.224 1.656 -0.527
O -3.197 -0.336 1.632
H 4.007 0.280 -1.269
H -1.886 1.295 -0.271
B 2.099 0.220 -1.589
S -2.114 -0.989 0.972
H 0.474 -1.594 0.247
SMILES: NS(=O)(=O)[C@@H]1CC[C@@H](B(O)O)C1

24
C5H12BNO4S
H -2.147 -1.423 0.040
H -2.078 0.609 1.132
S -0.373 0.289 2.600
H 1.334 2.299 -1.672
H -1.236 0.256 -1.822
H 0.864 -1.417 -0.397
C -0.294 1.042 -0.060
O -0.111 1.664 2.877
C -0.153 -1.242 -0.760
N 1.086 -0.445 2.547
O 1.560 1.709 -2.392
H -0.938 -1.985 1.170
C -1.079 0.205 0.968
C -1.139 -1.233 0.408
O 1.089 -0.345 -3.395
H 0.723 1.213 0.305
O -1.185 -0.514 3.454
H -0.747 2.021 -0.201
B 0.838 0.548 -2.400
H 1.058 -1.442 2.399
C -0.258 0.180 -1.329
H 1.798 0.045 2.029
H -0.371 -2.011 -1.497
H 1.759 -0.024 -4.004
SMILES: NS(=O)(=O)[C@@H]1CC[C@H](B(O)O)C1